Calculated positions (Å) and forces (kcal/mol/Å, ±0.2), distorted molecules. Atoms in the order of the SMILES, hydrogens last

**O=C(O)C[C@@H](O)[C@H](O)S**

Energy above the relaxed shape: 52.1 kcal/mol

atom x y z Fx Fy Fz
O1 0.341 2.349 -1.245 -0.5 -0.1 2.0
C2 -0.471 1.494 -1.511 5.3 0.4 5.1
O3 -1.339 1.620 -2.524 0.7 -2.5 1.6
C4 -0.648 0.203 -0.766 -64.7 16.0 5.4
C5 0.272 -0.065 0.317 212.6 -30.4 -147.4
O6 0.754 0.910 1.088 -22.0 39.9 61.9
C7 0.274 -1.379 0.929 -26.4 -9.3 28.9
O8 -0.818 -1.214 1.790 -28.4 -23.2 35.4
S9 1.811 -1.830 1.806 1.9 6.7 -4.3
H10 -1.176 2.486 -2.922 0.5 -0.8 0.2
H11 -1.553 0.284 -0.161 -26.8 7.8 -17.1
H12 -0.815 -0.595 -1.490 6.7 -2.8 7.8
H13 1.436 -0.253 -0.482 -53.4 -0.8 27.8
H14 0.875 1.729 0.594 -3.4 -5.2 -6.3
H15 0.019 -2.192 0.253 1.0 6.3 -3.6
H16 -0.608 -0.459 2.350 -0.8 -2.7 3.3
H17 1.380 -3.046 2.157 -2.4 0.8 -0.8

**C#CC/C(=C/C=C)C(=O)C(F)(F)F**

Energy above the relaxed shape: 8.8 kcal/mol

atom x y z Fx Fy Fz
C1 -2.030 -2.469 1.402 0.0 0.1 0.0
C2 -0.974 -1.905 1.269 -0.3 -0.1 -0.3
C3 0.309 -1.229 1.114 0.2 0.0 0.5
C4 0.312 -0.143 0.052 3.7 -1.2 4.7
C5 -0.800 0.169 -0.649 0.9 0.9 -0.3
C6 -0.973 1.192 -1.661 -0.9 0.5 -0.8
C7 -2.162 1.364 -2.256 0.8 -0.1 0.5
C8 1.582 0.581 -0.192 22.9 13.0 5.6
O9 1.895 1.115 -1.229 -3.7 0.4 -7.7
C10 2.671 0.748 0.959 -138.7 -109.6 35.2
F11 3.580 1.503 0.689 87.8 69.8 -21.2
F12 1.990 1.132 2.090 16.8 8.5 -9.9
F13 3.115 -0.519 1.262 10.0 17.7 -5.9
H14 -2.957 -2.971 1.527 -0.2 -0.2 0.1
H15 0.597 -0.809 2.079 0.5 0.3 -0.9
H16 1.068 -1.975 0.871 0.1 0.4 0.2
H17 -1.694 -0.395 -0.407 0.2 -0.2 0.2
H18 -0.132 1.810 -1.936 -0.2 -0.1 0.1
H19 -2.310 2.125 -3.008 0.0 0.0 0.0
H20 -3.009 0.739 -2.002 0.0 0.0 -0.1

**CN(C)COCS**

Energy above the relaxed shape: 19.9 kcal/mol

atom x y z Fx Fy Fz
C1 -1.224 0.792 -1.532 13.1 -25.3 -87.3
N2 -0.377 1.163 -0.463 -44.7 31.4 5.4
C3 -1.252 1.340 0.681 74.8 -96.5 60.5
C4 0.740 0.381 -0.283 -12.9 -18.9 40.8
O5 0.350 -0.966 -0.050 -3.6 -39.3 12.7
C6 1.396 -1.804 0.357 55.8 26.8 -57.0
S7 2.038 -1.526 2.004 1.0 1.1 12.2
H8 -1.952 1.578 -1.789 5.8 -6.6 8.4
H9 -0.557 0.673 -2.473 -24.2 4.9 28.3
H10 -1.755 -0.202 -1.464 9.1 21.1 10.1
H11 -0.632 1.537 1.585 -11.3 8.4 -13.4
H12 -1.792 0.379 0.968 10.7 18.2 -12.6
H13 -1.951 2.028 0.515 -57.4 69.4 -16.0
H14 1.243 0.732 0.600 14.5 5.5 7.0
H15 1.349 0.352 -1.127 27.8 8.6 -36.2
H16 2.353 -1.611 -0.387 -45.4 -8.9 41.9
H17 1.189 -2.854 0.228 -15.6 -1.5 -1.6
H18 1.016 -2.087 2.674 2.4 1.7 -3.2